Relaxed molecules, calculated positions (Å). Atoms in the order of the SMILES, hydrogens last

| atom | x (Å) | y (Å) | z (Å) |
| --- | --- | --- | --- |
| C1 | -2.543 | 0.744 | -0.374 |
| C2 | -1.063 | 0.610 | -0.156 |
| C3 | -0.236 | 1.732 | -0.137 |
| C4 | 1.137 | 1.608 | 0.037 |
| C5 | 1.711 | 0.354 | 0.199 |
| C6 | 0.891 | -0.768 | 0.187 |
| C7 | 1.499 | -2.133 | 0.320 |
| F8 | 1.828 | -2.646 | -0.875 |
| F9 | 0.660 | -3.003 | 0.895 |
| F10 | 2.617 | -2.115 | 1.053 |
| C11 | -0.482 | -0.645 | 0.009 |
| H12 | -3.087 | -0.057 | 0.122 |
| H13 | -2.781 | 0.699 | -1.437 |
| H14 | -2.910 | 1.695 | 0.007 |
| H15 | -0.674 | 2.714 | -0.256 |
| H16 | 1.761 | 2.490 | 0.051 |
| H17 | 2.776 | 0.248 | 0.344 |
| H18 | -1.104 | -1.530 | 0.010 |

Bonds of each atom but hydrogen, with their lengths:
C1: C2 1.502, H12 1.088, H13 1.090, H14 1.088
C2: C1 1.502, C3 1.394, C11 1.393
C3: C2 1.394, C4 1.390, H15 1.082
C4: C3 1.390, C5 1.389, H16 1.081
C5: C4 1.389, C6 1.390, H17 1.080
C6: C5 1.390, C7 1.500, C11 1.390
C7: C6 1.500, F8 1.341, F9 1.338, F10 1.337
F8: C7 1.341
F9: C7 1.338
F10: C7 1.337
C11: C2 1.393, C6 1.390, H18 1.082

Aromatic bonds: C2:C3, C2:C11, C3:C4, C4:C5, C5:C6, C6:C11

SMILES: Cc1cccc(C(F)(F)F)c1

---

| atom | x (Å) | y (Å) | z (Å) |
| --- | --- | --- | --- |
| C1 | 0.863 | -1.488 | 2.320 |
| Si2 | 0.504 | -1.413 | 0.489 |
| C3 | -1.003 | -2.422 | 0.038 |
| C4 | 1.974 | -2.140 | -0.421 |
| C5 | 0.372 | 0.381 | -0.101 |
| C6 | -0.019 | 0.474 | -1.583 |
| C7 | 0.292 | 1.855 | -2.149 |
| C8 | -0.136 | 2.949 | -1.215 |
| C9 | -0.478 | 2.739 | 0.058 |
| C10 | -0.458 | 1.383 | 0.720 |
| C11 | -1.899 | 0.974 | 0.969 |
| F12 | -1.964 | -0.057 | 1.904 |
| H13 | 1.051 | -2.520 | 2.625 |
| H14 | 0.033 | -1.106 | 2.911 |
| H15 | 1.755 | -0.908 | 2.565 |
| H16 | -0.845 | -3.468 | 0.307 |
| H17 | -1.898 | -2.074 | 0.552 |
| H18 | -1.186 | -2.386 | -1.038 |
| H19 | 2.884 | -1.569 | -0.224 |
| H20 | 2.151 | -3.167 | -0.094 |
| H21 | 1.818 | -2.163 | -1.499 |
| H22 | 1.411 | 0.738 | -0.028 |
| H23 | -1.088 | 0.272 | -1.690 |
| H24 | 0.497 | -0.287 | -2.171 |
| H25 | -0.194 | 1.991 | -3.116 |
| H26 | 1.367 | 1.946 | -2.336 |
| H27 | -0.154 | 3.959 | -1.604 |
| H28 | -0.794 | 3.578 | 0.668 |
| H29 | -0.003 | 1.498 | 1.708 |
| H30 | -2.382 | 0.621 | 0.058 |
| H31 | -2.471 | 1.807 | 1.376 |

Bonds of each atom but hydrogen, with their lengths:
C1: Si2 1.867, H13 1.092, H14 1.088, H15 1.092
Si2: C1 1.867, C3 1.869, C4 1.876, C5 1.893
C3: Si2 1.869, H16 1.092, H17 1.089, H18 1.092
C4: Si2 1.876, H19 1.092, H20 1.092, H21 1.089
C5: Si2 1.893, C6 1.536, C10 1.538, H22 1.101
C6: C5 1.536, C7 1.525, H23 1.093, H24 1.091
C7: C6 1.525, C8 1.501, H25 1.091, H26 1.095
C8: C7 1.501, C9 1.335, H27 1.082
C9: C8 1.335, C10 1.509, H28 1.084
C10: C5 1.538, C9 1.509, C11 1.518, H29 1.094
C11: C10 1.518, F12 1.393, H30 1.090, H31 1.089
F12: C11 1.393

Double bond: C8=C9

SMILES: C[Si](C)(C)[C@H]1CCC=C[C@H]1CF

---

| atom | x (Å) | y (Å) | z (Å) |
| --- | --- | --- | --- |
| C1 | -0.376 | -2.044 | 1.745 |
| S2 | 1.336 | -1.593 | 2.011 |
| O3 | 1.326 | -0.323 | 2.806 |
| C4 | 1.728 | -1.063 | 0.316 |
| C5 | 0.805 | 0.006 | -0.177 |
| O6 | 0.740 | 1.115 | 0.623 |
| C7 | 0.115 | -0.129 | -1.315 |
| C8 | -0.846 | 0.813 | -1.983 |
| C9 | -1.166 | 2.120 | -1.277 |
| O10 | -1.832 | 1.927 | -0.045 |
| H11 | -0.776 | -2.318 | 2.719 |
| H12 | -0.920 | -1.199 | 1.328 |
| H13 | -0.412 | -2.899 | 1.071 |
| H14 | 1.712 | -1.943 | -0.326 |
| H15 | 2.752 | -0.697 | 0.404 |
| H16 | 1.008 | 0.851 | 1.528 |
| H17 | 0.289 | -1.058 | -1.842 |
| H18 | -1.785 | 0.277 | -2.146 |
| H19 | -0.456 | 1.049 | -2.979 |
| H20 | -1.844 | 2.694 | -1.908 |
| H21 | -0.258 | 2.709 | -1.137 |
| H22 | -1.140 | 1.701 | 0.585 |

Bonds of each atom but hydrogen, with their lengths:
C1: S2 1.790, H11 1.088, H12 1.088, H13 1.089
S2: C1 1.790, O3 1.498, C4 1.819
O3: S2 1.498
C4: S2 1.819, C5 1.496, H14 1.089, H15 1.091
C5: C4 1.496, O6 1.369, C7 1.338
O6: C5 1.369, H16 0.980
C7: C5 1.338, C8 1.502, H17 1.082
C8: C7 1.502, C9 1.520, H18 1.093, H19 1.095
C9: C8 1.520, O10 1.414, H20 1.090, H21 1.091
O10: C9 1.414, H22 0.963

Double bonds: S2=O3, C5=C7

SMILES: C[S@](=O)C/C(O)=C/CCO

---

| atom | x (Å) | y (Å) | z (Å) |
| --- | --- | --- | --- |
| N1 | 0.061 | 2.248 | -1.806 |
| C2 | 0.916 | 1.457 | -1.120 |
| O3 | 2.122 | 1.560 | -1.143 |
| C4 | 0.212 | 0.391 | -0.295 |
| N5 | -1.120 | 0.405 | -0.299 |
| C6 | -1.714 | -0.539 | 0.440 |
| C7 | -1.002 | -1.476 | 1.158 |
| C8 | 0.391 | -1.391 | 1.081 |
| S9 | 1.381 | -2.540 | 1.956 |
| N10 | 1.002 | -0.457 | 0.358 |
| H11 | -0.928 | 2.118 | -1.700 |
| H12 | 0.439 | 2.998 | -2.353 |
| H13 | -2.796 | -0.535 | 0.449 |
| H14 | -1.494 | -2.235 | 1.748 |
| H15 | 2.529 | -2.005 | 1.527 |

Bonds of each atom but hydrogen, with their lengths:
N1: C2 1.352, H11 1.003, H12 1.002
C2: N1 1.352, O3 1.211, C4 1.521
O3: C2 1.211
C4: C2 1.521, N5 1.332, N10 1.330
N5: C4 1.332, C6 1.338
C6: N5 1.338, C7 1.379, H13 1.082
C7: C6 1.379, C8 1.398, H14 1.080
C8: C7 1.398, S9 1.751, N10 1.330
S9: C8 1.751, H15 1.337
N10: C4 1.330, C8 1.330

Double bond: C2=O3
Aromatic bonds: C4:N5, C4:N10, N5:C6, C6:C7, C7:C8, C8:N10

SMILES: NC(=O)c1nccc(S)n1

---

| atom | x (Å) | y (Å) | z (Å) |
| --- | --- | --- | --- |
| C1 | -0.774 | 3.765 | -2.406 |
| C2 | -0.536 | 2.780 | -1.296 |
| C3 | 0.044 | 3.183 | -0.093 |
| C4 | 0.280 | 2.271 | 0.927 |
| C5 | -0.041 | 0.919 | 0.773 |
| C6 | 0.220 | -0.017 | 1.876 |
| C7 | 0.636 | -1.288 | 1.775 |
| C8 | 1.000 | -1.954 | 0.507 |
| C9 | 1.616 | -3.320 | 0.516 |
| C10 | 0.234 | -3.157 | -0.020 |
| N11 | -0.894 | -3.643 | 0.771 |
| O12 | -1.959 | -3.755 | 0.180 |
| O13 | -0.721 | -3.880 | 1.957 |
| C14 | -0.644 | 0.520 | -0.424 |
| C15 | -0.884 | 1.439 | -1.439 |
| H16 | -0.969 | 4.760 | -2.011 |
| H17 | -1.624 | 3.467 | -3.017 |
| H18 | 0.097 | 3.832 | -3.059 |
| H19 | 0.306 | 4.223 | 0.050 |
| H20 | 0.722 | 2.607 | 1.856 |
| H21 | 0.078 | 0.381 | 2.874 |
| H22 | 0.757 | -1.865 | 2.681 |
| H23 | 1.304 | -1.288 | -0.289 |
| H24 | 2.389 | -3.554 | -0.200 |
| H25 | 1.686 | -3.808 | 1.477 |
| H26 | 0.013 | -3.224 | -1.071 |
| H27 | -0.965 | -0.505 | -0.546 |
| H28 | -1.367 | 1.108 | -2.350 |

Bonds of each atom but hydrogen, with their lengths:
C1: C2 1.503, H16 1.088, H17 1.088, H18 1.091
C2: C1 1.503, C3 1.395, C15 1.393
C3: C2 1.395, C4 1.388, H19 1.082
C4: C3 1.388, C5 1.398, H20 1.082
C5: C4 1.398, C6 1.470, C14 1.398
C6: C5 1.470, C7 1.341, H21 1.084
C7: C6 1.341, C8 1.478, H22 1.081
C8: C7 1.478, C9 1.498, C10 1.520, H23 1.081
C9: C8 1.498, C10 1.491, H24 1.079, H25 1.080
C10: C8 1.520, C9 1.491, N11 1.461, H26 1.076
N11: C10 1.461, O12 1.223, O13 1.222
O12: N11 1.223
O13: N11 1.222
C14: C5 1.398, C15 1.390, H27 1.081
C15: C2 1.393, C14 1.390, H28 1.083

Double bonds: C6=C7, N11=O12
Aromatic bonds: C2:C3, C2:C15, C3:C4, C4:C5, C5:C14, C14:C15

SMILES: Cc1ccc(/C=C\[C@H]2C[C@H]2[N+](=O)[O-])cc1

---

| atom | x (Å) | y (Å) | z (Å) |
| --- | --- | --- | --- |
| C1 | 0.735 | -3.793 | 0.973 |
| C2 | 2.028 | -3.602 | 0.713 |
| O3 | 2.777 | -2.493 | 0.942 |
| C4 | 2.140 | -1.380 | 1.578 |
| C5 | 1.276 | -0.621 | 0.623 |
| C6 | 0.055 | -0.177 | 0.940 |
| C7 | -0.836 | 0.628 | 0.100 |
| C8 | -2.030 | 1.118 | 0.644 |
| C9 | -2.902 | 1.890 | -0.101 |
| C10 | -2.602 | 2.192 | -1.429 |
| O11 | -3.511 | 2.958 | -2.084 |
| C12 | -3.230 | 3.278 | -3.433 |
| C13 | -1.425 | 1.706 | -1.998 |
| C14 | -0.559 | 0.933 | -1.233 |
| C15 | 3.291 | -0.528 | 2.082 |
| O16 | 4.123 | -1.244 | 2.969 |
| H17 | 0.090 | -3.037 | 1.388 |
| H18 | 0.308 | -4.755 | 0.736 |
| H19 | 2.640 | -4.375 | 0.268 |
| H20 | 1.561 | -1.741 | 2.433 |
| H21 | 1.725 | -0.403 | -0.339 |
| H22 | -0.337 | -0.424 | 1.922 |
| H23 | -2.270 | 0.892 | 1.675 |
| H24 | -3.820 | 2.269 | 0.323 |
| H25 | -3.166 | 2.379 | -4.047 |
| H26 | -4.057 | 3.892 | -3.773 |
| H27 | -2.299 | 3.843 | -3.517 |
| H28 | -1.174 | 1.918 | -3.025 |
| H29 | 0.344 | 0.560 | -1.697 |
| H30 | 3.857 | -0.153 | 1.223 |
| H31 | 2.892 | 0.323 | 2.629 |
| H32 | 4.374 | -2.052 | 2.514 |

Bonds of each atom but hydrogen, with their lengths:
C1: C2 1.333, H17 1.077, H18 1.079
C2: C1 1.333, O3 1.358, H19 1.082
O3: C2 1.358, C4 1.431
C4: O3 1.431, C5 1.495, C15 1.518, H20 1.094
C5: C4 1.495, C6 1.337, H21 1.084
C6: C5 1.337, C7 1.465, H22 1.086
C7: C6 1.465, C8 1.401, C14 1.395
C8: C7 1.401, C9 1.383, H23 1.082
C9: C8 1.383, C10 1.395, H24 1.080
C10: C9 1.395, O11 1.357, C13 1.395
O11: C10 1.357, C12 1.415
C12: O11 1.415, H25 1.091, H26 1.085, H27 1.092
C13: C10 1.395, C14 1.390, H28 1.078
C14: C7 1.395, C13 1.390, H29 1.082
C15: C4 1.518, O16 1.411, H30 1.095, H31 1.087
O16: C15 1.411, H32 0.961

Double bonds: C1=C2, C5=C6
Aromatic bonds: C7:C8, C7:C14, C8:C9, C9:C10, C10:C13, C13:C14

SMILES: C=CO[C@H](/C=C/c1ccc(OC)cc1)CO

---

| atom | x (Å) | y (Å) | z (Å) |
| --- | --- | --- | --- |
| N1 | -0.776 | 1.145 | 2.939 |
| C2 | 0.279 | 0.929 | 1.957 |
| C3 | -0.167 | 1.413 | 0.593 |
| S4 | -1.606 | 0.509 | -0.058 |
| S5 | -0.943 | -1.399 | -0.286 |
| C6 | -0.435 | -1.483 | -2.021 |
| C7 | 1.021 | -1.184 | -2.270 |
| F8 | 1.347 | 0.072 | -1.947 |
| F9 | 1.306 | -1.343 | -3.569 |
| F10 | 1.825 | -1.996 | -1.583 |
| H11 | -1.582 | 0.580 | 2.705 |
| H12 | -0.469 | 0.853 | 3.857 |
| H13 | 0.605 | -0.114 | 1.871 |
| H14 | 1.148 | 1.517 | 2.253 |
| H15 | 0.637 | 1.364 | -0.134 |
| H16 | -0.529 | 2.440 | 0.663 |
| H17 | -0.620 | -2.503 | -2.357 |
| H18 | -1.041 | -0.799 | -2.610 |

Bonds of each atom but hydrogen, with their lengths:
N1: C2 1.457, H11 1.012, H12 1.011
C2: N1 1.457, C3 1.514, H13 1.096, H14 1.090
C3: C2 1.514, S4 1.820, H15 1.085, H16 1.091
S4: C3 1.820, S5 2.033
S5: S4 2.033, C6 1.810
C6: S5 1.810, C7 1.507, H17 1.090, H18 1.087
C7: C6 1.507, F8 1.337, F9 1.339, F10 1.333
F8: C7 1.337
F9: C7 1.339
F10: C7 1.333

SMILES: NCCSSCC(F)(F)F

---

| atom | x (Å) | y (Å) | z (Å) |
| --- | --- | --- | --- |
| F1 | 1.518 | -0.627 | -1.090 |
| C2 | 1.179 | -0.835 | 0.227 |
| O3 | 0.799 | 0.346 | 0.832 |
| C4 | -0.427 | 0.846 | 0.494 |
| C5 | -1.166 | 0.470 | -0.546 |
| Cl6 | -2.721 | 1.175 | -0.793 |
| H7 | 0.364 | -1.560 | 0.242 |
| H8 | 2.063 | -1.184 | 0.749 |
| H9 | -0.745 | 1.615 | 1.181 |
| H10 | -0.866 | -0.244 | -1.293 |

Bonds of each atom but hydrogen, with their lengths:
F1: C2 1.376
C2: F1 1.376, O3 1.380, H7 1.091, H8 1.084
O3: C2 1.380, C4 1.366
C4: O3 1.366, C5 1.330, H9 1.079
C5: C4 1.330, Cl6 1.725, H10 1.076
Cl6: C5 1.725

Double bond: C4=C5

SMILES: FCO/C=C/Cl